## Bonds broken and formed, calculated (gas phase, 298.15 K, bond dissociation enthalpies in kJ/mol, from a machine-learned potential, ±2 kJ/mol)

O=S1(=O)CCC=C1CCl + CCl → CC1=CCCS1(=O)=O + ClCCl; broken C-C in O=S1(=O)CCC=C1CCl 443.7, C-Cl in CCl 349.7; formed C-C in CC1=CCCS1(=O)=O 461.8, C-Cl in ClCCl 329.8; ΔH 793.4 - 791.6 = 1.8 kJ/mol

CNc1c[nH]nn1 + N → Nc1c[nH]nn1 + CN; broken C-N in CNc1c[nH]nn1 447.9, N-H in N 448.6; formed C-N in Nc1c[nH]nn1 461.0, N-H in CN 416.3; ΔH 896.5 - 877.3 = 19.2 kJ/mol

CC(=O)C=C(O)[Si](C)(C)C + C → CO + CC(=O)C=C[Si](C)(C)C; broken O-C in CC(=O)C=C(O)[Si](C)(C)C 457.5, C-H in C 438.0; formed O-C in CO 384.1, C-H in CC(=O)C=C[Si](C)(C)C 425.2; ΔH 895.5 - 809.3 = 86.2 kJ/mol

NC(O)C(=O)NCC1CC1 + N → NC(N)C(=O)NCC1CC1 + O; broken C-O in NC(O)C(=O)NCC1CC1 361.9, N-H in N 448.6; formed C-N in NC(N)C(=O)NCC1CC1 311.6, O-H in O 496.4; ΔH 810.5 - 808.0 = 2.5 kJ/mol